Calculated tautomeric equilibria (gas phase, 298.15 K, machine-learned potential, ±3 kJ/mol)

| tautomer A | tautomer B | ΔH (A to B) (kJ/mol) | ΔG (A to B) (kJ/mol) | B at equilibrium (%) |
| --- | --- | --- | --- | --- |
| COC(O)=CCc1ccc(C#N)cc1 | COC(=O)CCc1ccc(C#N)cc1 | -106 | -105 | >99 |